## Conformers of C#CC1CCOCC1 (computed, isolated molecules, atoms numbered as in the SMILES, hydrogens last, from a machine-learned potential, ±0.1 kcal/mol)

conformer: shape, ΔE (kcal/mol)
1: C2 on C3 equatorial, 0.00
2: C2 on C3 axial, 0.16
3: differs in other angles, 5.66